Enthalpies of homolysis (calculated, isolated molecules, 298.15 K, ±2 kJ/mol):

SCNc1ccccc1:

bond,radicals formed,enthalpy of homolysis (kJ/mol)
C-S,[SH] (sulfanyl radical) + [CH2]Nc1ccccc1,281
C-N,[CH2]S + [NH]c1ccccc1,285
S-H,[S]CNc1ccccc1 + [H] (hydrogen atom),368
C-H,S[CH]Nc1ccccc1 + [H] (hydrogen atom),373
N-H,SC[N]c1ccccc1 + [H] (hydrogen atom),375
C-N,[NH]CS + [c]1ccccc1 (phenyl radical),422
C-H,SCNc1[c]cccc1 + [H] (hydrogen atom),469
C-H,SCNc1c[c]ccc1 + [H] (hydrogen atom),471
C-H,SCNc1cc[c]cc1 + [H] (hydrogen atom),476

Brc1cccnc1 (3-bromopyridine):

bond,radicals formed,enthalpy of homolysis (kJ/mol)
C-Br,[Br] (bromine atom) + [c]1cccnc1,342
C-H,Brc1cc[c]nc1 + [H] (hydrogen atom),452
C-H,Brc1[c]nccc1 + [H] (hydrogen atom),454
C-H,Brc1c[c]cnc1 + [H] (hydrogen atom),473
C-H,Brc1[c]ccnc1 + [H] (hydrogen atom),475

C#CCc1ccccn1 (2-propargylpyridine):

bond,radicals formed,enthalpy of homolysis (kJ/mol)
C-H,C#C[CH]c1ccccn1 + [H] (hydrogen atom),339
C-C,C#C[CH2] + [c]1ccccn1,369
C-H,C#CCc1ccc[c]n1 + [H] (hydrogen atom),449
C-H,C#CCc1c[c]ccn1 + [H] (hydrogen atom),468
C-H,C#CCc1cc[c]cn1 + [H] (hydrogen atom),476
C-H,C#CCc1[c]cccn1 + [H] (hydrogen atom),476
C-C,[C]#C + [CH2]c1ccccn1,477
C-H,[C]#CCc1ccccn1 + [H] (hydrogen atom),558

C#CCc1cccnc1 (3-propargylpyridine):

bond,radicals formed,enthalpy of homolysis (kJ/mol)
C-H,C#C[CH]c1cccnc1 + [H] (hydrogen atom),333
C-C,C#C[CH2] + [c]1cccnc1,383
C-H,C#CCc1[c]nccc1 + [H] (hydrogen atom),446
C-H,C#CCc1cc[c]nc1 + [H] (hydrogen atom),451
C-C,[C]#C + [CH2]c1cccnc1,470
C-H,C#CCc1[c]ccnc1 + [H] (hydrogen atom),472
C-H,C#CCc1c[c]cnc1 + [H] (hydrogen atom),473
C-H,[C]#CCc1cccnc1 + [H] (hydrogen atom),559